Isomers of C7H7FO2, computed (isolated molecules, 298.15 K, ±0.2 kcal/mol)

isomer: relative enthalpy (kcal/mol)
- O=C(O)/C=C/C=C\C=C\F: 1.8
- O=C(O)/C=C/C=C\C=C/F: 1.3
- O=C(O)/C=C/C=C/C=C/F: 0.3
- O=C(O)/C=C/C=C/C=C\F: 0.0